Computed electron affinities of radicals (isolated molecules, 298.15 K, from a machine-learned potential, ±0.019 eV)

{"radical": "N#C[CH]C=CC#N", "anion": "N#CC=C[CH-]C#N", "electron_affinity_ev": 2.719}
{"radical": "N#CC=CCC[O]", "anion": "N#CC=CCC[O-]", "electron_affinity_ev": 2.409}
{"radical": "N#CC=CC[NH]", "anion": "N#CC=CC[NH-]", "electron_affinity_ev": 1.552}
{"radical": "N#CC=CC[S]", "anion": "N#CC=CC[S-]", "electron_affinity_ev": 2.671}
{"radical": "N#C[CH]C=CC(F)F", "anion": "N#C[CH-]C=CC(F)F", "electron_affinity_ev": 2.425}
{"radical": "N#C[CH]C=CCC#N", "anion": "N#C[CH-]C=CCC#N", "electron_affinity_ev": 2.073}